## Conformers (computed, isolated molecules, atoms numbered as in the SMILES, hydrogens last, ±0.1 kcal/mol)

### CO[C@]1(N)CN[C@]2([C@@H](C)N)[C@@H](O)SCS[C@@H]21

conformer: shape | relative energy (kcal/mol)
- 1: C1-O2-C3-N4 54°; O2-C3-N4-H20 55°; N6-C7-C8-C9 178°; C7-C8-N10-H29 67°; C7-C11-O12-H32 33°; N6 on C7 equatorial; C8 on C7 axial; O12 on C11 equatorial; C3 on C16 axial; hydrogen bond O12-H···N10 1.80 Å | 0.00
- 2: C1-O2-C3-N4 62°; O2-C3-N4-H20 68°; N6-C7-C8-C9 178°; C7-C8-N10-H29 -175°; C7-C11-O12-H32 34°; N6 on C7 equatorial; C8 on C7 axial; O12 on C11 equatorial; C3 on C16 axial; hydrogen bond O12-H···N10 1.81 Å | 0.29
- 3: C1-O2-C3-N4 55°; O2-C3-N4-H20 69°; N6-C7-C8-C9 178°; C7-C8-N10-H29 -175°; C7-C11-O12-H32 33°; N6 on C7 equatorial; C8 on C7 axial; O12 on C11 equatorial; C3 on C16 axial; hydrogen bond O12-H···N10 1.81 Å | 0.37
- 4: C1-O2-C3-N4 54°; O2-C3-N4-H20 150°; N6-C7-C8-C9 -70°; C7-C8-N10-H29 173°; C7-C11-O12-H32 67°; hydrogen bond N4-H···N10 2.14 Å | 3.48
- 5: C1-O2-C3-N4 64°; O2-C3-N4-H20 65°; N6-C7-C8-C9 172°; C7-C8-N10-H29 -76°; C7-C11-O12-H32 60° | 4.03

### CO[C@]1(N)CN[C@@]2([C@H](C)N)[C@H](O)SCS[C@H]21

- 1: C1-O2-C3-N4 59°; O2-C3-N4-H20 68°; N6-C7-C8-C9 -48°; C7-C8-N10-H29 71°; C7-C11-O12-H32 8°; hydrogen bond O12-H···N10 1.75 Å | 0.00
- 2: C1-O2-C3-N4 -56°; O2-C3-N4-H20 72°; N6-C7-C8-C9 -178°; C7-C8-N10-H29 81°; C7-C11-O12-H32 -68° | 0.25
- 3: C1-O2-C3-N4 60°; O2-C3-N4-H20 53°; N6-C7-C8-C9 -46°; C7-C8-N10-H29 -75°; C7-C11-O12-H32 -63°; hydrogen bond N10-H···O12 2.16 Å | 0.73
- 4: C1-O2-C3-N4 63°; O2-C3-N4-H20 49°; N6-C7-C8-C9 70°; C7-C8-N10-H29 -166°; C7-C11-O12-H32 -63° | 0.80
- 5: C1-O2-C3-N4 60°; O2-C3-N4-H20 66°; N6-C7-C8-C9 70°; C7-C8-N10-H29 -67°; C7-C11-O12-H32 -56° | 2.38